## Enthalpies of isomers, computed (isolated molecules, 298.15 K)

### C9H10O2 (±0.5 kcal/mol)

isomer                         enthalpy above the lowest of these (kcal/mol)
CCc1ccc(C(=O)O)cc1             0.0
C#C/C=C\[C@@H]1C[C@H]1CC(=O)O  75.2

### C8H10OS (±0.2 kcal/mol)

isomer             enthalpy above the lowest of these (kcal/mol)
C#CC/C=C/C(=O)CSC  0.0
C#CC/C=C\C(=O)CSC  2.0